# Conformers, computed (gas phase, atoms numbered as in the SMILES, hydrogens last, ±0.1 kcal/mol)

## C=CC(C)(C)CS(C)(=O)=O

conformer  shape                                                   ΔE (kcal/mol)
1          C1-C2-C3-C4 121°; C2-C3-C6-S7 60°; C3-C6-S7-C8 -78°     0.00
2          C1-C2-C3-C4 125°; C2-C3-C6-S7 -177°; C3-C6-S7-C8 -180°  0.43
3          C1-C2-C3-C4 1°; C2-C3-C6-S7 -73°; C3-C6-S7-C8 168°      0.45
4          C1-C2-C3-C4 121°; C2-C3-C6-S7 180°; C3-C6-S7-C8 -180°   0.68
5          C1-C2-C3-C4 4°; C2-C3-C6-S7 -168°; C3-C6-S7-C8 87°      0.74

## OCOB(O)c1nccnn1

conformer  shape                                                                                                                                                        ΔE (kcal/mol)
1          H12-O1-C2-O3 -81°; O1-C2-O3-B4 72°; C2-O3-B4-O5 175°; O3-B4-O5-H15 -177°; O3-B4-C6-N7 170°; hydrogen bond O1-H···N11 1.99 Å; hydrogen bond O5-H···N7 2.21 Å  0.00
2          H12-O1-C2-O3 -64°; O1-C2-O3-B4 -94°; C2-O3-B4-O5 -6°; O3-B4-O5-H15 -179°; O3-B4-C6-N7 -1°; hydrogen bond O5-H···N11 2.21 Å                                   1.32
3          H12-O1-C2-O3 -67°; O1-C2-O3-B4 -66°; C2-O3-B4-O5 170°; O3-B4-O5-H15 -178°; O3-B4-C6-N7 -10°; hydrogen bond O5-H···N11 2.17 Å                                 3.06
4          H12-O1-C2-O3 -68°; O1-C2-O3-B4 -61°; C2-O3-B4-O5 177°; O3-B4-O5-H15 -1°; O3-B4-C6-N7 -50°                                                                    5.68
5          H12-O1-C2-O3 68°; O1-C2-O3-B4 56°; C2-O3-B4-O5 -10°; O3-B4-O5-H15 -10°; O3-B4-C6-N7 -175°; hydrogen bond O5-H···O1 2.07 Å                                    5.73

## COC/C=C/Cc1cccs1

conformer  shape                                                                   ΔE (kcal/mol)
1          C1-O2-C3-C4 -70°; O2-C3-C4-C5 121°; C4-C5-C6-C7 118°; C5-C6-C7-C8 130°  0.00
2          C1-O2-C3-C4 180°; O2-C3-C4-C5 -1°; C4-C5-C6-C7 -2°; C5-C6-C7-C8 94°     0.57
3          C1-O2-C3-C4 -68°; O2-C3-C4-C5 122°; C4-C5-C6-C7 -2°; C5-C6-C7-C8 91°    0.69
4          C1-O2-C3-C4 175°; O2-C3-C4-C5 123°; C4-C5-C6-C7 -3°; C5-C6-C7-C8 89°    0.96
5          C1-O2-C3-C4 177°; O2-C3-C4-C5 124°; C4-C5-C6-C7 121°; C5-C6-C7-C8 -68°  1.23

## COC/C=C\Cc1cccs1

conformer  shape                                                                    ΔE (kcal/mol)
1          C1-O2-C3-C4 -178°; O2-C3-C4-C5 122°; C4-C5-C6-C7 -87°; C5-C6-C7-C8 30°   0.00
2          C1-O2-C3-C4 -72°; O2-C3-C4-C5 117°; C4-C5-C6-C7 106°; C5-C6-C7-C8 -26°   0.08
3          C1-O2-C3-C4 -72°; O2-C3-C4-C5 115°; C4-C5-C6-C7 -118°; C5-C6-C7-C8 110°  0.18
4          C1-O2-C3-C4 65°; O2-C3-C4-C5 62°; C4-C5-C6-C7 -111°; C5-C6-C7-C8 91°     0.27
5          C1-O2-C3-C4 176°; O2-C3-C4-C5 123°; C4-C5-C6-C7 101°; C5-C6-C7-C8 -22°   0.30

## O=C(OCCl)OCc1ccc([N+](=O)[O-])cc1

conformer  shape                                                                                   ΔE (kcal/mol)
1          O1-C2-O3-C4 5°; C2-O3-C4-Cl5 83°; O1-C2-O6-C7 3°; C2-O6-C7-C8 82°; O6-C7-C8-C9 78°      0.00
2          O1-C2-O3-C4 -5°; C2-O3-C4-Cl5 -83°; O1-C2-O6-C7 3°; C2-O6-C7-C8 80°; O6-C7-C8-C9 72°    0.06
3          O1-C2-O3-C4 5°; C2-O3-C4-Cl5 84°; O1-C2-O6-C7 0°; C2-O6-C7-C8 -177°; O6-C7-C8-C9 -116°  0.98
4          O1-C2-O3-C4 5°; C2-O3-C4-Cl5 82°; O1-C2-O6-C7 0°; C2-O6-C7-C8 180°; O6-C7-C8-C9 -73°    1.06
5          O1-C2-O3-C4 0°; C2-O3-C4-Cl5 -178°; O1-C2-O6-C7 4°; C2-O6-C7-C8 77°; O6-C7-C8-C9 62°    2.14

## CC(CN(C)C)CN(C)C

conformer  shape                                                                    ΔE (kcal/mol)
1          C1-C2-C3-N4 -55°; C2-C3-N4-C5 170°; C1-C2-C7-N8 -178°; C2-C7-N8-C9 172°  0.00
2          C1-C2-C3-N4 -57°; C2-C3-N4-C5 171°; C1-C2-C7-N8 57°; C2-C7-N8-C9 67°     0.26
3          C1-C2-C3-N4 -64°; C2-C3-N4-C5 165°; C1-C2-C7-N8 53°; C2-C7-N8-C9 64°     0.35
4          C1-C2-C3-N4 179°; C2-C3-N4-C5 68°; C1-C2-C7-N8 -62°; C2-C7-N8-C9 -121°   1.05